Calculated electron affinities of radicals (isolated molecules, 298.15 K, ±0.5 kcal/mol)

radical: anion, electron affinity (kcal/mol)
CCC1CCC[C]1C(=O)OC: CCC1CCC[C-]1C(=O)OC, 33.2